**Conformers (calculated, isolated molecules, atoms numbered as in the SMILES, hydrogens last, from a machine-learned potential, ±0.004 eV)**

**C[C@H]1CN(C)CC[C@H]2C[C@H](O)SC[C@H]21**

{"conformer": "1", "shape": "C9-C10-O11-H32 -166°", "delta_e_ev": 0.000}
{"conformer": "2", "shape": "C9-C10-O11-H32 178°; C7 on C8 axial; O11 on C10 equatorial; C2 on C14 equatorial", "delta_e_ev": 0.008}
{"conformer": "3", "shape": "C9-C10-O11-H32 -83°", "delta_e_ev": 0.061}
{"conformer": "4", "shape": "C9-C10-O11-H32 -169°", "delta_e_ev": 0.062}
{"conformer": "5", "shape": "C9-C10-O11-H32 63°; C7 on C8 axial; O11 on C10 equatorial; C2 on C14 equatorial", "delta_e_ev": 0.114}

**C[C@H]1CN(C)CC[C@H]2C[C@@H](O)SC[C@H]21**

{"conformer": "1", "shape": "C9-C10-O11-H32 172°; C7 on C8 axial; O11 on C10 axial; C2 on C14 equatorial", "delta_e_ev": 0.000}
{"conformer": "2", "shape": "C9-C10-O11-H32 -52°; C7 on C8 axial; O11 on C10 axial; C2 on C14 equatorial", "delta_e_ev": 0.153}
{"conformer": "3", "shape": "C9-C10-O11-H32 169°", "delta_e_ev": 0.178}
{"conformer": "4", "shape": "C9-C10-O11-H32 172°", "delta_e_ev": 0.179}
{"conformer": "5", "shape": "C9-C10-O11-H32 -82°", "delta_e_ev": 0.252}

**C[C@H]1CN(C)CC[C@H]2C[C@@H](O)SC[C@@H]21**

{"conformer": "1", "shape": "C9-C10-O11-H32 61°; C7 on C8 equatorial; O11 on C10 equatorial; C2 on C14 equatorial", "delta_e_ev": 0.000}
{"conformer": "2", "shape": "C9-C10-O11-H32 59°; C7 on C8 equatorial; O11 on C10 equatorial; C2 on C14 equatorial", "delta_e_ev": 0.002}
{"conformer": "3", "shape": "C9-C10-O11-H32 172°", "delta_e_ev": 0.033}
{"conformer": "4", "shape": "C9-C10-O11-H32 -179°; C7 on C8 equatorial; O11 on C10 equatorial; C2 on C14 equatorial", "delta_e_ev": 0.082}